# Vibrations (computed, gas phase, harmonic)

## CN[C@H]1C[C@@H](NS(=O)(=O)c2cc(N)n(CN)c2)N[C@H](C)C1, C12H24N6O2S

Harmonic vibrations (cm^-1): 11, 23, 31, 58, 80, 87, 116, 124, 132, 136, 145, 167, 176, 224, 240, 256, 260, 287, 296, 306, 316, 334, 346, 373, 391, 401, 426, 461, 466, 495, 520, 530, 560, 604, 627, 632, 658, 685, 720, 744, 769, 775, 788, 803, 807, 844, 848, 882, 890, 908, 914, 929, 949, 964, 997, 1004, 1020, 1046, 1093, 1105, 1111, 1131, 1144, 1146, 1149, 1151, 1165, 1177, 1178, 1180, 1200, 1202, 1232, 1269, 1280, 1309, 1331, 1350, 1358, 1372, 1376, 1382, 1387, 1388, 1399, 1404, 1413, 1421, 1433, 1458, 1466, 1469, 1471, 1485, 1489, 1498, 1501, 1506, 1510, 1518, 1531, 1548, 1597, 1663, 1673, 2946, 2975, 2984, 3024, 3032, 3062, 3075, 3085, 3086, 3090, 3107, 3119, 3123, 3133, 3139, 3256, 3271, 3372, 3511, 3512, 3512, 3516, 3601, 3612
Zero-point energy: 243.5 kcal/mol
Entropy at 298.15 K (vibrations below 60 cm^-1 counted as 60): 636.6 J/(mol K)
Rotational constants (GHz): 0.484, 0.163, 0.141

## CN[C@H]1C[C@@H](NS(=O)(=O)c2cc(N)n(CN)c2)N[C@@H](C)C1, C12H24N6O2S

Harmonic vibrations (cm^-1): 19, 24, 40, 72, 77, 82, 101, 121, 136, 160, 166, 188, 196, 223, 244, 246, 254, 270, 280, 295, 308, 332, 353, 361, 382, 429, 439, 455, 472, 486, 495, 516, 528, 550, 577, 625, 636, 648, 672, 687, 739, 779, 790, 798, 818, 824, 869, 870, 892, 913, 926, 965, 976, 993, 1009, 1020, 1038, 1068, 1096, 1108, 1111, 1121, 1131, 1137, 1160, 1175, 1182, 1189, 1192, 1205, 1211, 1219, 1241, 1266, 1271, 1296, 1307, 1323, 1329, 1361, 1369, 1374, 1388, 1398, 1403, 1415, 1416, 1424, 1448, 1458, 1462, 1475, 1490, 1493, 1494, 1498, 1506, 1507, 1520, 1522, 1528, 1563, 1607, 1655, 1656, 2895, 2910, 2967, 2972, 3024, 3030, 3038, 3049, 3078, 3087, 3094, 3103, 3111, 3121, 3130, 3259, 3275, 3492, 3506, 3509, 3518, 3552, 3598, 3637
Zero-point energy: 243.2 kcal/mol
Entropy at 298.15 K (vibrations below 60 cm^-1 counted as 60): 636.5 J/(mol K)
Rotational constants (GHz): 0.412, 0.179, 0.145